## Binding of pairs of molecules (calculated, gas phase, best geometry found, against the relaxed molecules far apart, ±0.1 kcal/mol)

pair: energy gained on contact (kcal/mol) | closest contact
OO (hydrogen peroxide) with [SiH4]: 2.3 | H···H 2.03 Å
C#C (acetylene) with Fc1ccccc1 (fluorobenzene): 2.4 | H···C 2.74 Å
CC(C)[P@@H]CF with CF (fluoromethane): 2.9 | F···H 2.42 Å
C=C=O (ketene) with CCO (ethanol): 3.1 | H···O 2.60 Å
C=C=CC(C)C with C1CCOC1 (tetrahydrofuran): 3.9 | H···O 2.33 Å
NCCC(F)F with FC(F)F (fluoroform): 3.9 | F···H 2.43 Å
CC#N (acetonitrile) with CBr (bromomethane): 4.0 | N···H 2.44 Å
CC(C)=O (acetone) with CF (fluoromethane): 4.0 | O···H 2.43 Å
CSC[N+](=O)[O-] with Br (hydrogen bromide): 4.2 | S···H 2.36 Å
O=C1C[C@@H]1O with CBr (bromomethane): 6.1 | O···H 2.34 Å
C[S@@](=O)[C@@H]1CO1 with N#Cc1ccccc1 (benzonitrile): 8.0 | O···H 2.16 Å
C[NH3+] (methylammonium) with C=C (ethylene): 10.2 | H···C 2.25 Å

9
OO and [SiH4], energy gained on contact 2.3 kcal/mol
O 1.57 0.34 0.72
O 0.96 1.26 1.66
H 1.87 -0.34 1.33
H 0.03 1.14 1.44
Si -0.87 -0.48 -1.03
H -0.04 0.43 -1.83
H -2.09 -0.82 -1.78
H -1.28 0.18 0.22
H -0.14 -1.72 -0.72

16
C#C and Fc1ccccc1, energy gained on contact 2.4 kcal/mol
C -2.47 -2.35 1.19
C -1.51 -1.65 1.05
H -3.33 -2.97 1.32
H -0.65 -1.02 0.93
F -0.47 0.15 -2.75
C 0.10 0.41 -1.56
C 1.20 -0.33 -1.18
C 1.79 -0.05 0.05
C 1.26 0.94 0.88
C 0.15 1.66 0.47
C -0.45 1.40 -0.77
H 1.59 -1.09 -1.84
H 2.65 -0.62 0.37
H 1.72 1.14 1.84
H -0.26 2.43 1.10
H -1.31 1.95 -1.11

21
CC(C)[P@@H]CF and CF, energy gained on contact 2.9 kcal/mol
C -0.76 -1.62 1.19
C 0.37 -0.79 0.57
C 1.73 -1.43 0.83
P 0.32 0.90 1.33
C 1.43 1.83 0.19
F 1.15 1.63 -1.17
H -0.63 -1.71 2.27
H -1.73 -1.18 0.99
H -0.75 -2.63 0.76
H 0.20 -0.70 -0.50
H 1.74 -2.45 0.42
H 2.54 -0.88 0.35
H 1.93 -1.49 1.89
H -0.89 1.34 0.74
H 1.34 2.89 0.39
H 2.46 1.53 0.36
C -2.07 1.00 -2.17
F -2.33 -0.05 -1.30
H -2.43 0.73 -3.16
H -2.61 1.88 -1.80
H -1.00 1.19 -2.18